Vibrations (computed, gas phase, harmonic)

**CC(=O)CC(C)(C)c1cn[nH]c1, C9H14N2O**

Harmonic vibrations (cm^-1): 36, 57, 73, 129, 163, 201, 208, 257, 271, 301, 311, 347, 394, 442, 461, 517, 530, 583, 614, 679, 705, 818, 826, 846, 875, 928, 946, 949, 964, 999, 1007, 1044, 1046, 1068, 1145, 1165, 1193, 1214, 1223, 1245, 1278, 1334, 1356, 1387, 1394, 1406, 1416, 1424, 1470, 1480, 1484, 1492, 1498, 1500, 1509, 1521, 1608, 1765, 3031, 3035, 3036, 3040, 3095, 3106, 3107, 3111, 3116, 3135, 3159, 3249, 3268, 3688
Zero-point energy: 582 kJ/mol
Entropy at 298.15 K (vibrations below 60 cm^-1 counted as 60): 456.4 J/(mol K)
Rotational constants (GHz): 1.193, 0.855, 0.668

**CC(=O)CC(C)(C)n1cnnn1, C7H12N4O**

Harmonic vibrations (cm^-1): 31, 43, 72, 130, 153, 182, 224, 250, 287, 302, 317, 342, 356, 462, 469, 493, 590, 640, 691, 736, 822, 844, 865, 898, 956, 968, 989, 993, 1034, 1046, 1060, 1118, 1149, 1176, 1198, 1216, 1240, 1263, 1287, 1339, 1384, 1404, 1406, 1425, 1441, 1450, 1474, 1486, 1493, 1500, 1507, 1512, 1531, 1778, 3038, 3044, 3045, 3050, 3090, 3115, 3121, 3127, 3142, 3162, 3166, 3309
Zero-point energy: 517 kJ/mol
Entropy at 298.15 K (vibrations below 60 cm^-1 counted as 60): 453.3 J/(mol K)
Rotational constants (GHz): 1.248, 0.845, 0.689

**CC(=O)C[C@](C)(C[C@H](C)c1ccccc1)[C@@H]1S[C@H]1P(C)C, C18H27OPS**

Harmonic vibrations (cm^-1): 21, 22, 34, 43, 52, 55, 67, 80, 102, 105, 153, 170, 189, 192, 199, 211, 221, 237, 246, 250, 263, 272, 280, 285, 328, 348, 360, 364, 390, 413, 458, 466, 495, 536, 560, 585, 620, 627, 632, 685, 702, 714, 731, 756, 762, 778, 809, 829, 836, 851, 860, 878, 897, 910, 926, 931, 959, 971, 975, 988, 994, 1004, 1016, 1023, 1028, 1046, 1054, 1082, 1090, 1107, 1118, 1150, 1157, 1172, 1181, 1192, 1199, 1227, 1245, 1261, 1278, 1289, 1312, 1318, 1327, 1342, 1355, 1382, 1384, 1395, 1397, 1409, 1412, 1421, 1448, 1464, 1469, 1474, 1475, 1477, 1484, 1486, 1487, 1502, 1503, 1506, 1512, 1533, 1631, 1652, 1768, 3017, 3021, 3024, 3028, 3033, 3036, 3040, 3043, 3055, 3088, 3110, 3110, 3114, 3115, 3118, 3118, 3126, 3127, 3128, 3142, 3159, 3162, 3165, 3169, 3184, 3193, 3206
Zero-point energy: 1075 kJ/mol
Entropy at 298.15 K (vibrations below 60 cm^-1 counted as 60): 687.1 J/(mol K)
Rotational constants (GHz): 0.388, 0.155, 0.136